Relaxed molecules: computed positions (Å); atoms in the order of the SMILES, hydrogens last

N[C@@H]1C=C[C@@H](c2ccc(Cl)cc2)C=C1

Bonds of each atom but hydrogen, with their lengths:
N1: C2 1.47, H15 1.01, H16 1.00
C2: N1 1.47, C3 1.50, C14 1.50, H17 1.09
C3: C2 1.50, C4 1.33, H18 1.08
C4: C3 1.33, C5 1.50, H19 1.08
C5: C4 1.50, C6 1.52, C13 1.50, H20 1.10
C6: C5 1.52, C7 1.39, C12 1.40
C7: C6 1.39, C8 1.39, H21 1.08
C8: C7 1.39, C9 1.39, H22 1.07
C9: C8 1.39, Cl10 1.73, C11 1.39
Cl10: C9 1.73
C11: C9 1.39, C12 1.39, H23 1.08
C12: C6 1.40, C11 1.39, H24 1.08
C13: C5 1.50, C14 1.33, H25 1.09
C14: C2 1.50, C13 1.33, H26 1.09

atom,x (Å),y (Å),z (Å)
N1,0.86,-3.48,2.10
C2,0.35,-2.62,1.02
C3,1.50,-1.84,0.46
C4,1.53,-0.51,0.37
C5,0.40,0.38,0.79
C6,-0.08,1.24,-0.37
C7,-0.02,2.63,-0.32
C8,-0.45,3.41,-1.39
C9,-0.95,2.78,-2.52
Cl10,-1.48,3.74,-3.86
C11,-1.02,1.39,-2.60
C12,-0.59,0.63,-1.52
C13,-0.74,-0.39,1.38
C14,-0.77,-1.72,1.46
H15,0.13,-4.10,2.42
H16,1.13,-2.91,2.88
H17,-0.02,-3.30,0.25
H18,2.35,-2.42,0.14
H19,2.40,-0.02,-0.04
H20,0.77,1.08,1.55
H21,0.38,3.11,0.56
H22,-0.40,4.48,-1.35
H23,-1.41,0.92,-3.49
H24,-0.64,-0.45,-1.57
H25,-1.59,0.19,1.74
H26,-1.64,-2.21,1.89

COC(=O)[C@H]1CC[C@@H](c2ccco2)C1=O

Bonds of each atom but hydrogen, with their lengths:
C1: O2 1.44, H16 1.08, H17 1.09, H18 1.08
O2: C1 1.44, C3 1.34
C3: O2 1.34, O4 1.20, C5 1.50
O4: C3 1.20
C5: C3 1.50, C6 1.52, C14 1.54, H19 1.09
C6: C5 1.52, C7 1.53, H20 1.09, H21 1.09
C7: C6 1.53, C8 1.54, H22 1.10, H23 1.08
C8: C7 1.54, C9 1.49, C14 1.53, H24 1.09
C9: C8 1.49, C10 1.36, O13 1.36
C10: C9 1.36, C11 1.44, H25 1.07
C11: C10 1.44, C12 1.35, H26 1.07
C12: C11 1.35, O13 1.36, H27 1.07
O13: C9 1.36, C12 1.36
C14: C5 1.54, C8 1.53, O15 1.21
O15: C14 1.21

atom,x (Å),y (Å),z (Å)
C1,2.50,-1.69,-3.11
O2,1.96,-0.45,-2.63
C3,0.93,-0.59,-1.79
O4,0.45,-1.65,-1.48
C5,0.46,0.73,-1.26
C6,-1.05,0.89,-1.13
C7,-1.22,1.90,0.01
C8,-0.17,1.46,1.04
C9,-0.67,0.37,1.92
C10,-0.41,-0.96,2.01
C11,-1.27,-1.47,3.04
C12,-1.99,-0.41,3.48
O13,-1.64,0.72,2.81
C14,0.97,0.92,0.18
O15,2.09,0.68,0.56
H16,2.85,-2.29,-2.28
H17,3.33,-1.41,-3.76
H18,1.75,-2.24,-3.66
H19,0.90,1.54,-1.85
H20,-1.48,-0.07,-0.85
H21,-1.52,1.22,-2.06
H22,-0.98,2.91,-0.34
H23,-2.22,1.91,0.43
H24,0.20,2.28,1.66
H25,0.30,-1.51,1.42
H26,-1.35,-2.48,3.39
H27,-2.74,-0.29,4.24

OCCC/C(=N\O)c1ccc(Cl)cc1

Bonds of each atom but hydrogen, with their lengths:
O1: C2 1.41, H15 0.96
C2: O1 1.41, C3 1.52, H16 1.09, H17 1.09
C3: C2 1.52, C4 1.53, H18 1.09, H19 1.10
C4: C3 1.53, C5 1.50, H20 1.09, H21 1.09
C5: C4 1.50, N6 1.29, C8 1.49
N6: C5 1.29, O7 1.41
O7: N6 1.41, H22 0.96
C8: C5 1.49, C9 1.40, C14 1.39
C9: C8 1.40, C10 1.40, H23 1.07
C10: C9 1.40, C11 1.38, H24 1.07
C11: C10 1.38, Cl12 1.72, C13 1.40
Cl12: C11 1.72
C13: C11 1.40, C14 1.39, H25 1.08
C14: C8 1.39, C13 1.39, H26 1.08

atom,x (Å),y (Å),z (Å)
O1,2.40,2.59,1.44
C2,1.41,2.50,0.44
C3,1.68,1.38,-0.55
C4,1.71,-0.01,0.10
C5,0.41,-0.38,0.74
N6,0.17,-0.28,2.00
O7,1.27,0.22,2.72
C8,-0.72,-0.89,-0.08
C9,-0.58,-1.04,-1.46
C10,-1.64,-1.52,-2.24
C11,-2.84,-1.84,-1.63
Cl12,-4.15,-2.43,-2.58
C13,-3.00,-1.69,-0.25
C14,-1.94,-1.22,0.51
H15,2.23,1.88,2.06
H16,0.42,2.38,0.89
H17,1.41,3.45,-0.09
H18,2.64,1.56,-1.03
H19,0.91,1.41,-1.33
H20,1.96,-0.76,-0.65
H21,2.50,-0.04,0.85
H22,0.93,0.21,3.62
H23,0.34,-0.79,-1.95
H24,-1.52,-1.63,-3.30
H25,-3.94,-1.95,0.21
H26,-2.06,-1.10,1.58

C=C(C)/C=C\CC#N

Bonds of each atom but hydrogen, with their lengths:
C1: C2 1.34, H9 1.08, H10 1.08
C2: C1 1.34, C3 1.50, C4 1.48
C3: C2 1.50, H11 1.09, H12 1.10, H13 1.10
C4: C2 1.48, C5 1.33, H14 1.09
C5: C4 1.33, C6 1.51, H15 1.08
C6: C5 1.51, C7 1.47, H16 1.09, H17 1.08
C7: C6 1.47, N8 1.15
N8: C7 1.15

atom,x (Å),y (Å),z (Å)
C1,1.53,-0.36,-0.43
C2,0.38,-1.01,-0.22
C3,0.05,-2.29,-0.93
C4,-0.62,-0.55,0.77
C5,-1.09,0.69,0.92
C6,-0.70,1.87,0.07
C7,0.25,2.75,0.76
N8,1.01,3.42,1.31
H9,1.79,0.53,0.13
H10,2.25,-0.73,-1.14
H11,0.85,-2.59,-1.61
H12,-0.12,-3.10,-0.21
H13,-0.88,-2.19,-1.50
H14,-1.04,-1.33,1.40
H15,-1.81,0.88,1.70
H16,-1.59,2.46,-0.17
H17,-0.25,1.54,-0.86

C[C@H]1CN=NN1

Bonds of each atom but hydrogen, with their lengths:
C1: C2 1.52, H7 1.09, H8 1.09, H9 1.09
C2: C1 1.52, C3 1.52, N6 1.46, H10 1.09
C3: C2 1.52, N4 1.49, H11 1.08, H12 1.09
N4: C3 1.49, N5 1.25
N5: N4 1.25, N6 1.39
N6: C2 1.46, N5 1.39, H13 1.01

atom,x (Å),y (Å),z (Å)
C1,0.33,-1.19,-0.73
C2,0.41,-0.14,0.37
C3,0.33,1.29,-0.15
N4,-1.12,1.61,-0.07
N5,-1.68,0.79,0.69
N6,-0.78,-0.12,1.22
H7,1.22,-1.15,-1.36
H8,0.26,-2.19,-0.31
H9,-0.55,-1.01,-1.35
H10,1.30,-0.29,0.99
H11,0.67,1.41,-1.17
H12,0.85,2.00,0.49
H13,-1.25,-1.00,1.40

O=S1(=O)CCC=C1Oc1ccccc1

Bonds of each atom but hydrogen, with their lengths:
O1: S2 1.43
S2: O1 1.43, O3 1.44, C4 1.78, C7 1.78
O3: S2 1.44
C4: S2 1.78, C5 1.54, H15 1.09, H16 1.08
C5: C4 1.54, C6 1.51, H17 1.09, H18 1.09
C6: C5 1.51, C7 1.33, H19 1.08
C7: S2 1.78, C6 1.33, O8 1.34
O8: C7 1.34, C9 1.39
C9: O8 1.39, C10 1.39, C14 1.39
C10: C9 1.39, C11 1.39, H20 1.08
C11: C10 1.39, C12 1.40, H21 1.08
C12: C11 1.40, C13 1.38, H22 1.09
C13: C12 1.38, C14 1.38, H23 1.08
C14: C9 1.39, C13 1.38, H24 1.09

atom,x (Å),y (Å),z (Å)
O1,-1.63,-0.13,-3.35
S2,-0.30,-0.31,-2.87
O3,0.40,-1.54,-3.14
C4,0.74,1.08,-3.27
C5,1.56,1.37,-2.00
C6,0.77,0.86,-0.82
C7,-0.21,0.01,-1.12
O8,-1.08,-0.68,-0.37
C9,-0.84,-0.67,1.00
C10,0.24,-1.37,1.52
C11,0.42,-1.40,2.90
C12,-0.48,-0.73,3.73
C13,-1.55,-0.04,3.19
C14,-1.74,0.00,1.82
H15,1.33,0.81,-4.14
H16,0.07,1.90,-3.50
H17,1.75,2.44,-1.92
H18,2.53,0.87,-2.05
H19,1.03,1.14,0.19
H20,0.91,-1.89,0.85
H21,1.25,-1.94,3.32
H22,-0.34,-0.76,4.81
H23,-2.25,0.47,3.84
H24,-2.58,0.52,1.37

C#CCC[C@H](CC#C)OC(C)=O

Bonds of each atom but hydrogen, with their lengths:
C1: C2 1.21, H13 1.06
C2: C1 1.21, C3 1.46
C3: C2 1.46, C4 1.53, H14 1.09, H15 1.09
C4: C3 1.53, C5 1.51, H16 1.09, H17 1.09
C5: C4 1.51, C6 1.53, O9 1.45, H18 1.08
C6: C5 1.53, C7 1.46, H19 1.09, H20 1.09
C7: C6 1.46, C8 1.21
C8: C7 1.21, H21 1.06
O9: C5 1.45, C10 1.35
C10: O9 1.35, C11 1.50, O12 1.21
C11: C10 1.50, H22 1.08, H23 1.09, H24 1.09
O12: C10 1.21

atom,x (Å),y (Å),z (Å)
C1,-1.59,2.98,-0.94
C2,-1.76,1.79,-1.05
C3,-1.91,0.34,-1.18
C4,-0.57,-0.37,-1.36
C5,0.37,-0.18,-0.19
C6,1.72,-0.86,-0.40
C7,2.46,-0.26,-1.50
C8,3.05,0.26,-2.42
O9,-0.28,-0.79,0.95
C10,0.11,-0.35,2.16
C11,-0.67,-1.02,3.25
O12,0.97,0.48,2.33
H13,-1.45,4.03,-0.84
H14,-2.41,-0.04,-0.29
H15,-2.56,0.13,-2.03
H16,-0.07,0.00,-2.26
H17,-0.75,-1.44,-1.50
H18,0.52,0.87,0.02
H19,1.56,-1.92,-0.59
H20,2.30,-0.77,0.52
H21,3.58,0.71,-3.22
H22,-0.35,-0.64,4.21
H23,-0.51,-2.10,3.20
H24,-1.74,-0.84,3.11

CP(C)/C=C\[C@H]1C[C@H]1CO

Bonds of each atom but hydrogen, with their lengths:
C1: P2 1.84, H11 1.10, H12 1.08, H13 1.09
P2: C1 1.84, C3 1.84, C4 1.82
C3: P2 1.84, H14 1.09, H15 1.09, H16 1.09
C4: P2 1.82, C5 1.34, H17 1.08
C5: C4 1.34, C6 1.48, H18 1.09
C6: C5 1.48, C7 1.50, C8 1.52, H19 1.08
C7: C6 1.50, C8 1.50, H20 1.09, H21 1.07
C8: C6 1.52, C7 1.50, C9 1.50, H22 1.08
C9: C8 1.50, O10 1.42, H23 1.09, H24 1.10
O10: C9 1.42, H25 0.96

atom,x (Å),y (Å),z (Å)
C1,1.22,1.26,-1.46
P2,0.96,-0.50,-1.94
C3,2.70,-0.95,-2.35
C4,0.86,-1.26,-0.29
C5,-0.22,-1.18,0.50
C6,-1.46,-0.46,0.15
C7,-2.71,-0.66,0.96
C8,-1.98,0.65,1.05
C9,-1.21,1.00,2.29
O10,-0.03,1.74,1.99
H11,1.45,1.84,-2.36
H12,0.31,1.66,-1.03
H13,2.04,1.38,-0.75
H14,3.39,-0.68,-1.55
H15,3.00,-0.43,-3.26
H16,2.76,-2.02,-2.54
H17,1.71,-1.83,0.05
H18,-0.19,-1.67,1.47
H19,-1.60,-0.29,-0.91
H20,-2.63,-1.33,1.81
H21,-3.65,-0.70,0.44
H22,-2.42,1.49,0.53
H23,-1.80,1.64,2.94
H24,-0.97,0.09,2.85
H25,0.49,1.19,1.40